Conformers of O=C(O)[C@@H]1C[N@@]1CCl, computed (isolated molecules, atoms numbered as in the SMILES, hydrogens last, machine-learned potential, ±0.1 kcal/mol):

conformer	shape	relative energy (kcal/mol)
1	O1-C2-O3-H9 -175°; O1-C2-C4-C5 -118°; C5-N6-C7-Cl8 36°; hydrogen bond O3-H···N6 2.03 Å	0.00
2	O1-C2-O3-H9 0°; O1-C2-C4-C5 27°; C5-N6-C7-Cl8 34°	0.25
3	O1-C2-O3-H9 -1°; O1-C2-C4-C5 -147°; C5-N6-C7-Cl8 34°	0.38
4	O1-C2-O3-H9 -174°; O1-C2-C4-C5 -115°; C5-N6-C7-Cl8 152°; hydrogen bond O3-H···N6 2.02 Å	2.26
5	O1-C2-O3-H9 -175°; O1-C2-C4-C5 -118°; C5-N6-C7-Cl8 -86°; hydrogen bond O3-H···N6 2.01 Å	2.26